# Tautomers (computed, isolated molecules, 298.15 K, from a machine-learned potential, ±0.6 kcal/mol)

{"tautomer_a": "C=C(O)NN1CCN(F)CC1", "tautomer_b": "CC(=O)NN1CCN(F)CC1", "delta_h_a_to_b_kcal_per_mol": -21.3, "delta_g_a_to_b_kcal_per_mol": -22.2}
{"tautomer_a": "CC(O)=NN1CCN(F)CC1", "tautomer_b": "CC(=O)NN1CCN(F)CC1", "delta_h_a_to_b_kcal_per_mol": -5.0, "delta_g_a_to_b_kcal_per_mol": -6.0}
{"tautomer_a": "C=C(O)NN1CCN(N=C(C)O)CC1", "tautomer_b": "CC(=O)NN1CCN(NC(C)=O)CC1", "delta_h_a_to_b_kcal_per_mol": -24.8, "delta_g_a_to_b_kcal_per_mol": -26.6}
{"tautomer_a": "CC(=O)NN1CCN(N=C(C)O)CC1", "tautomer_b": "CC(=O)NN1CCN(NC(C)=O)CC1", "delta_h_a_to_b_kcal_per_mol": -3.6, "delta_g_a_to_b_kcal_per_mol": -4.4}
{"tautomer_a": "CC(O)=NN1CCN(N=C(C)O)CC1", "tautomer_b": "CC(=O)NN1CCN(NC(C)=O)CC1", "delta_h_a_to_b_kcal_per_mol": -9.3, "delta_g_a_to_b_kcal_per_mol": -11.0}
{"tautomer_a": "C=C(O)NN1CCN(NC(=C)O)CC1", "tautomer_b": "CC(=O)NN1CCN(NC(C)=O)CC1", "delta_h_a_to_b_kcal_per_mol": -43.4, "delta_g_a_to_b_kcal_per_mol": -45.1}